**Calculated geometry (isolated molecules, Å, at the energy minimum)**

33
C16H16S
C -2.47 -3.39 -0.77
H 2.19 2.52 0.88
C -2.29 -0.97 -0.79
H -0.09 -0.52 0.68
H -0.61 -2.32 -0.72
H 3.68 1.88 2.59
C -1.79 1.36 -1.56
C -1.01 2.50 -1.52
C -3.68 -0.89 -0.86
C 4.99 0.39 0.51
H 3.14 0.62 3.70
C -1.69 -2.24 -0.75
C 2.09 0.67 1.83
C -0.33 0.33 0.05
C -3.86 -3.30 -0.83
H 0.72 3.46 -0.68
S 4.65 -0.27 2.15
H 4.10 0.36 -0.11
C 1.64 1.59 0.96
C 3.32 0.86 2.65
C 0.11 2.56 -0.70
C -4.46 -2.04 -0.88
H 5.75 -0.24 0.07
C -1.46 0.25 -0.77
H -1.27 3.35 -2.14
H -4.15 0.08 -0.88
H 1.59 -0.28 1.94
H -4.46 -4.19 -0.85
H -5.53 -1.96 -0.93
C 0.46 1.47 0.10
H -2.65 1.31 -2.21
H 5.37 1.41 0.58
H -1.99 -4.36 -0.74
SMILES: CSC/C=C/c1cccc(-c2ccccc2)c1